Vibrations, computed (gas phase, harmonic)

CS/C=C\C(C)=O, C5H8OS

Harmonic vibrations (cm^-1): 54, 66, 158, 159, 224, 240, 309, 330, 504, 574, 662, 716, 744, 752, 832, 970, 980, 996, 1026, 1046, 1203, 1289, 1357, 1384, 1405, 1474, 1480, 1486, 1491, 1612, 1723, 3040, 3055, 3111, 3151, 3154, 3158, 3161, 3188
Zero-point energy: 74.7 kcal/mol
Entropy at 298.15 K (vibrations below 60 cm^-1 counted as 60): 384.4 J/(mol K)
Rotational constants (GHz): 6.143, 1.090, 0.937

CSCC(=O)/C=C/C1CCC1, C9H14OS

Harmonic vibrations (cm^-1): 24, 36, 70, 87, 109, 113, 162, 170, 202, 282, 308, 352, 380, 476, 570, 632, 683, 727, 771, 794, 795, 860, 879, 910, 926, 940, 951, 983, 991, 1006, 1016, 1042, 1098, 1112, 1190, 1207, 1221, 1235, 1252, 1258, 1259, 1269, 1284, 1307, 1327, 1365, 1398, 1455, 1474, 1482, 1488, 1492, 1517, 1682, 1741, 3048, 3058, 3060, 3066, 3066, 3070, 3119, 3124, 3136, 3136, 3141, 3141, 3150, 3173
Zero-point energy: 132.7 kcal/mol
Entropy at 298.15 K (vibrations below 60 cm^-1 counted as 60): 473.0 J/(mol K)
Rotational constants (GHz): 2.236, 0.351, 0.339